## Conformers, computed (isolated molecules, atoms numbered as in the SMILES, hydrogens last, ±0.004 eV)

### O=C/C=C/C=C\C=C\c1ccc([N+](=O)[O-])cc1

{"conformer": "1", "shape": "O1-C2-C3-C4 180°; C3-C4-C5-C6 179°; C5-C6-C7-C8 -180°; C7-C8-C9-C10 -179°; C11-C12-N13-O14 179°", "delta_e_ev": 0.000}
{"conformer": "2", "shape": "O1-C2-C3-C4 0°; C3-C4-C5-C6 -180°; C5-C6-C7-C8 180°; C7-C8-C9-C10 180°; C11-C12-N13-O14 180°", "delta_e_ev": 0.056}

### O=[N+]([O-])/C=C/C=C/C=C/C1CC1

{"conformer": "1", "shape": "O1-N2-C4-C5 -180°; C4-C5-C6-C7 -180°; C6-C7-C8-C9 -179°; C8-C9-C10-C11 86°", "delta_e_ev": 0.000}
{"conformer": "2", "shape": "O1-N2-C4-C5 180°; C4-C5-C6-C7 180°; C6-C7-C8-C9 180°; C8-C9-C10-C11 34°", "delta_e_ev": 0.005}
{"conformer": "3", "shape": "O1-N2-C4-C5 180°; C4-C5-C6-C7 -23°; C6-C7-C8-C9 179°; C8-C9-C10-C11 -14°", "delta_e_ev": 0.143}
{"conformer": "4", "shape": "O1-N2-C4-C5 -180°; C4-C5-C6-C7 -22°; C6-C7-C8-C9 179°; C8-C9-C10-C11 -43°", "delta_e_ev": 0.149}
{"conformer": "5", "shape": "O1-N2-C4-C5 -1°; C4-C5-C6-C7 -180°; C6-C7-C8-C9 13°; C8-C9-C10-C11 -90°", "delta_e_ev": 0.152}

### O=[N+]([O-])/C=C/C=C/C=C\C1CC1

{"conformer": "1", "shape": "O1-N2-C4-C5 -180°; C4-C5-C6-C7 -179°; C6-C7-C8-C9 -180°; C8-C9-C10-C11 124°", "delta_e_ev": 0.000}
{"conformer": "2", "shape": "O1-N2-C4-C5 -179°; C4-C5-C6-C7 -180°; C6-C7-C8-C9 179°; C8-C9-C10-C11 147°", "delta_e_ev": 0.005}
{"conformer": "3", "shape": "O1-N2-C4-C5 -180°; C4-C5-C6-C7 -180°; C6-C7-C8-C9 -180°; C8-C9-C10-C11 -36°", "delta_e_ev": 0.049}
{"conformer": "4", "shape": "O1-N2-C4-C5 -1°; C4-C5-C6-C7 180°; C6-C7-C8-C9 36°; C8-C9-C10-C11 158°", "delta_e_ev": 0.053}

### O=[N+]([O-])/C=C/C=C\C=C\C1CC1

{"conformer": "1", "shape": "O1-N2-C4-C5 0°; C4-C5-C6-C7 179°; C6-C7-C8-C9 -179°; C8-C9-C10-C11 14°", "delta_e_ev": 0.000}
{"conformer": "2", "shape": "O1-N2-C4-C5 -180°; C4-C5-C6-C7 -180°; C6-C7-C8-C9 180°; C8-C9-C10-C11 35°", "delta_e_ev": 0.004}
{"conformer": "3", "shape": "O1-N2-C4-C5 178°; C4-C5-C6-C7 -171°; C6-C7-C8-C9 39°; C8-C9-C10-C11 -146°", "delta_e_ev": 0.060}
{"conformer": "4", "shape": "O1-N2-C4-C5 179°; C4-C5-C6-C7 172°; C6-C7-C8-C9 -42°; C8-C9-C10-C11 -18°", "delta_e_ev": 0.126}
{"conformer": "5", "shape": "O1-N2-C4-C5 -179°; C4-C5-C6-C7 36°; C6-C7-C8-C9 -175°; C8-C9-C10-C11 -34°", "delta_e_ev": 0.150}

### O=[N+]([O-])/C=C/C=C/C=C/C1CCC1

{"conformer": "1", "shape": "O1-N2-C4-C5 0°; C4-C5-C6-C7 180°; C6-C7-C8-C9 180°; C8-C9-C10-C11 129°", "delta_e_ev": 0.000}
{"conformer": "2", "shape": "O1-N2-C4-C5 -180°; C4-C5-C6-C7 -180°; C6-C7-C8-C9 -180°; C8-C9-C10-C11 132°", "delta_e_ev": 0.043}
{"conformer": "3", "shape": "O1-N2-C4-C5 -179°; C4-C5-C6-C7 25°; C6-C7-C8-C9 -179°; C8-C9-C10-C11 127°", "delta_e_ev": 0.143}
{"conformer": "4", "shape": "O1-N2-C4-C5 -179°; C4-C5-C6-C7 24°; C6-C7-C8-C9 -180°; C8-C9-C10-C11 -117°", "delta_e_ev": 0.159}
{"conformer": "5", "shape": "O1-N2-C4-C5 2°; C4-C5-C6-C7 -178°; C6-C7-C8-C9 -22°; C8-C9-C10-C11 -5°", "delta_e_ev": 0.206}

### O=[N+]([O-])/C=C/C=C/C=C\C1CCC1

{"conformer": "1", "shape": "O1-N2-C4-C5 0°; C4-C5-C6-C7 -180°; C6-C7-C8-C9 180°; C8-C9-C10-C11 129°", "delta_e_ev": 0.000}
{"conformer": "2", "shape": "O1-N2-C4-C5 -1°; C4-C5-C6-C7 -180°; C6-C7-C8-C9 180°; C8-C9-C10-C11 -54°", "delta_e_ev": 0.122}
{"conformer": "3", "shape": "O1-N2-C4-C5 1°; C4-C5-C6-C7 -179°; C6-C7-C8-C9 37°; C8-C9-C10-C11 148°", "delta_e_ev": 0.129}
{"conformer": "4", "shape": "O1-N2-C4-C5 180°; C4-C5-C6-C7 -25°; C6-C7-C8-C9 179°; C8-C9-C10-C11 128°", "delta_e_ev": 0.141}
{"conformer": "5", "shape": "O1-N2-C4-C5 -1°; C4-C5-C6-C7 7°; C6-C7-C8-C9 179°; C8-C9-C10-C11 130°", "delta_e_ev": 0.146}